# Proton affinity by substituent (computed, gas phase, 298.15 K, machine-learned potential, ±2 kJ/mol)

substituent,molecule,product,proton affinity (kJ/mol)
nitro,CC(=O)NC(N)C(=O)OC[N+](=O)[O-],CC(=O)NC([NH3+])C(=O)OC[N+](=O)[O-],913
hydroxy,CC(=O)NC(N)C(=O)OCO,CC(=O)NC([NH3+])C(=O)OCO,921
ethynyl,C#CCOC(=O)C(N)NC(C)=O,C#CCOC(=O)C([NH3+])NC(C)=O,934
vinyl,C=CCOC(=O)C(N)NC(C)=O,C=CCOC(=O)C([NH3+])NC(C)=O,937
tert-butyl,CC(=O)NC(N)C(=O)OCC(C)(C)C,CC(=O)NC([NH3+])C(=O)OCC(C)(C)C,937
dimethylamino,CC(=O)NC(N)C(=O)OCN(C)C,CC(=O)NC([NH3+])C(=O)OCN(C)C,949
methoxycarbonyl,COC(=O)COC(=O)C(N)NC(C)=O,COC(=O)COC(=O)C([NH3+])NC(C)=O,960
acetyl,CC(=O)COC(=O)C(N)NC(C)=O,CC(=O)COC(=O)C([NH3+])NC(C)=O,962